Relaxed molecules: calculated positions (Å); atoms in the order of the SMILES, hydrogens last

**NC/C=C/C=N\[C@@H]1CO1**

Double bonds: C3=C4, C5=N6

atom x y z
N1 -2.91 -0.04 -0.78
C2 -2.62 1.17 -0.04
C3 -1.23 1.32 0.52
C4 -0.24 0.44 0.38
C5 1.07 0.71 0.99
N6 2.12 -0.01 1.01
C7 2.18 -1.27 0.37
C8 2.87 -1.44 -0.90
O9 1.44 -1.55 -0.83
H10 -2.29 -0.14 -1.57
H11 -2.77 -0.86 -0.20
H12 -2.82 2.02 -0.69
H13 -3.33 1.25 0.78
H14 -1.04 2.24 1.07
H15 -0.38 -0.48 -0.17
H16 1.14 1.66 1.51
H17 2.19 -2.10 1.08
H18 3.40 -2.36 -1.12
H19 3.23 -0.54 -1.40

**O=C(S)CC(=O)c1ccncc1**

Double bonds: O1=C2, C5=O6
Aromatic bonds: C7:C8, C7:C12, C8:C9, C9:N10, N10:C11, C11:C12

atom x y z
O1 -1.85 1.39 -2.19
C2 -1.82 0.23 -1.88
S3 -3.31 -0.61 -1.39
C4 -0.54 -0.60 -1.89
C5 -0.20 -1.12 -0.51
O6 -0.50 -2.26 -0.20
C7 0.49 -0.22 0.45
C8 0.64 1.15 0.22
C9 1.28 1.92 1.18
N10 1.77 1.42 2.32
C11 1.63 0.11 2.53
C12 0.99 -0.74 1.64
H13 -2.73 -1.79 -1.11
H14 -0.68 -1.46 -2.54
H15 0.25 0.05 -2.28
H16 0.26 1.62 -0.68
H17 1.40 2.98 1.04
H18 2.03 -0.27 3.45
H19 0.88 -1.80 1.85